# Bond lengths and angles (calculated, gas phase, atoms numbered as in the SMILES, hydrogens last)

## C=CCS(=O)(=O)NCC(=O)O

bond: length (Å)
C1=C2: 1.332
C2-C3: 1.493
C3-S4: 1.778
S4=O5: 1.427
S4=O6: 1.431
S4-N7: 1.638
N7-C8: 1.450
C8-C9: 1.505
C9=O10: 1.202
C9-O11: 1.340

angle: value (degrees)
C1-C2-C3: 123.0
C2-C3-S4: 111.9
C3-S4-O5: 107.7
C3-S4-O6: 107.1
C3-S4-N7: 103.3
O5-S4-O6: 121.5
O5-S4-N7: 106.4
O6-S4-N7: 109.4
S4-N7-C8: 120.1
N7-C8-C9: 109.0
C8-C9-O10: 124.8
C8-C9-O11: 111.3
O10-C9-O11: 123.9

## O=C[C@H]1CC[C@H](C=O)C[C@H](NO)CC1

bond: length (Å)
O1=C2: 1.207
C2-C3: 1.508
C3-C4: 1.537
C4-C5: 1.524
C5-C6: 1.536
C6-C7: 1.513
C7=O8: 1.206
C6-C9: 1.528
C9-C10: 1.531
C10-N11: 1.468
N11-O12: 1.444
C10-C13: 1.528
C13-C14: 1.534
C14-C3: 1.530

angle: value (degrees)
O1-C2-C3: 125.2
C2-C3-C4: 108.0
C2-C3-C14: 112.0
C4-C3-C14: 117.4
C3-C4-C5: 116.5
C4-C5-C6: 115.3
C5-C6-C7: 107.1
C5-C6-C9: 114.3
C7-C6-C9: 112.5
C6-C7-O8: 125.7
C6-C9-C10: 115.4
C9-C10-N11: 111.5
C9-C10-C13: 117.6
N11-C10-C13: 107.9

## O=C[C@H]1CC[C@@H](C=O)C[C@H](NO)CC1

bond: length (Å)
O1=C2: 1.206
C2-C3: 1.512
C3-C4: 1.529
C4-C5: 1.535
C5-C6: 1.527
C6-C7: 1.510
C7=O8: 1.206
C6-C9: 1.534
C9-C10: 1.525
C10-N11: 1.469
N11-O12: 1.438
C10-C13: 1.533
C13-C14: 1.535
C14-C3: 1.535

angle: value (degrees)
O1-C2-C3: 125.0
C2-C3-C4: 111.4
C2-C3-C14: 109.1
C4-C3-C14: 118.7
C3-C4-C5: 116.2
C4-C5-C6: 114.7
C5-C6-C7: 111.9
C5-C6-C9: 117.8
C7-C6-C9: 108.3
C6-C7-O8: 125.1
C6-C9-C10: 116.5
C9-C10-N11: 104.8
C9-C10-C13: 115.6
N11-C10-C13: 112.8

## CC(C)c1ccnc([C@H](C)N2CCC(C#N)CC2)c1

bond: length (Å)
C1-C2: 1.528
C2-C3: 1.528
C2-C4: 1.509
C4:C5: 1.392
C5:C6: 1.388
C6:N7: 1.335
N7:C8: 1.337
C8-C9: 1.515
C9-C10: 1.526
C9-N11: 1.466
N11-C12: 1.461
C12-C13: 1.518
C13-C14: 1.529
C14-C15: 1.464
C15#N16: 1.157
C14-C17: 1.529
C17-C18: 1.520
C8:C19: 1.392
C19:C4: 1.392
C18-N11: 1.457

angle: value (degrees)
C1-C2-C3: 110.8
C1-C2-C4: 111.2
C3-C2-C4: 111.0
C2-C4-C5: 121.4
C2-C4-C19: 121.5
C5-C4-C19: 117.1
C4-C5-C6: 119.3
C5-C6-N7: 123.8
C6-N7-C8: 117.1
N7-C8-C9: 115.8
N7-C8-C19: 123.1
C9-C8-C19: 121.1
C8-C9-C10: 108.0
C8-C9-N11: 110.3